Vibrations of COc1cc(CP(C)C)ccc1N, C10H16NOP, calculated (gas phase, harmonic)

Harmonic vibrations (cm^-1): 28, 48, 67, 92, 150, 183, 198, 203, 205, 234, 256, 279, 294, 311, 318, 369, 376, 453, 495, 539, 560, 615, 639, 680, 712, 729, 743, 755, 799, 815, 828, 837, 863, 898, 931, 939, 963, 967, 1076, 1101, 1144, 1166, 1184, 1190, 1218, 1233, 1277, 1310, 1313, 1327, 1329, 1387, 1459, 1463, 1465, 1470, 1476, 1480, 1489, 1505, 1519, 1562, 1638, 1644, 1672, 3019, 3021, 3023, 3023, 3075, 3092, 3109, 3110, 3124, 3129, 3156, 3168, 3185, 3202, 3566, 3674
Zero-point energy: 6.642 eV
Entropy at 298.15 K (vibrations below 60 cm^-1 counted as 60): 502.9 J/(mol K)
Rotational constants (GHz): 1.268, 0.378, 0.321